# Computed interaction energies (gas phase, molecules kept rigid in the shapes that they have in contact, zero with the same shapes far apart, from a machine-learned potential, ±0.004 eV)

## formaldehyde (C=O) and chlorine (ClCl), O···Cl

distance (Å)  interaction energy (eV)
2.33          -0.030
2.53          -0.126
2.73          -0.146
2.93          -0.135
3.13          -0.114
3.43          -0.082
3.73          -0.057
4.23          -0.031
4.73          -0.018
5.73          -0.006
6.73          -0.002
8.73          -0.001

## CC(=O)P(C)C and dimethylamine (CNC), C···N

distance (Å)  interaction energy (eV)
2.83          -0.138
3.03          -0.237
3.23          -0.259
3.43          -0.246
3.63          -0.220
3.93          -0.175
4.23          -0.135
4.73          -0.086
5.23          -0.056
6.23          -0.026
7.23          -0.014
9.23          -0.005

## acrolein (C=CC=O) and ethane (CC), C···C

distance (Å)  interaction energy (eV)
3.04          -0.029
3.24          -0.069
3.44          -0.078
3.64          -0.073
3.84          -0.063
4.14          -0.047
4.44          -0.034
4.94          -0.019
5.44          -0.011
6.44          -0.004
7.44          -0.002
9.44          0.000

## toluene (Cc1ccccc1) and hydrazine (NN), C···N

distance (Å)  interaction energy (eV)
3.04          -0.087
3.24          -0.175
3.44          -0.195
3.64          -0.183
3.84          -0.160
4.14          -0.123
4.44          -0.092
4.94          -0.056
5.44          -0.035
6.44          -0.015
7.44          -0.008
9.44          -0.003